# Enthalpies of isomers of C10H9F3, computed (isolated molecules, 298.15 K, machine-learned potential, ±2 kJ/mol)

| isomer | relative enthalpy (kJ/mol) |
| --- | --- |
| FCc1cccc(/C=C/C(F)F)c1 | 67 |
| C=C[C@H](c1ccccc1)C(F)(F)F | 22 |
| C/C=C/c1cccc(C(F)(F)F)c1 | 3 |
| Cc1ccc(/C=C/C(F)(F)F)cc1 | 0 |